# Heats of reaction, computed (gas phase, 298.15 K, ±2 kJ/mol)

reaction: reaction enthalpy (kJ/mol); Gibbs energy of reaction (kJ/mol)
CN=C(C)OC + methane (C) → ethane (CC) + CN=COC: 28; 28
CN=C(C)OC + hydrogen ([H][H]) → CNC(C)OC: -53; -15
CN=C(C)OC + chlorine (ClCl) → CN=C(CCl)OC + hydrogen chloride (Cl): -101; -99
CN=C(C)OC + chlorine (ClCl) → COC(C)=NCCl + hydrogen chloride (Cl): -126; -123